Computed conformers (isolated molecules, atoms numbered as in the SMILES, hydrogens last, from a machine-learned potential, ±0.4 kJ/mol)

CP(C)c1ccc(/C=N/O)cc1C#N

conformer: shape, ΔE (kJ/mol)
- 1: C1-P2-C4-C5 112°; C6-C7-C8-N9 1°; C8-N9-O10-H24 -180°, 0.0
- 2: C1-P2-C4-C5 112°; C6-C7-C8-N9 -179°; C8-N9-O10-H24 180°, 0.2
- 3: C1-P2-C4-C5 -128°; C6-C7-C8-N9 1°; C8-N9-O10-H24 -180°, 3.0
- 4: C1-P2-C4-C5 -51°; C6-C7-C8-N9 -180°; C8-N9-O10-H24 -180°, 7.7

COCC(=O)/C=C/CC#N

- 1: C1-O2-C3-C4 179°; O2-C3-C4-O5 180°; C3-C4-C6-C7 -179°; C6-C7-C8-C9 -1°, 0.0
- 2: C1-O2-C3-C4 74°; O2-C3-C4-O5 -156°; C3-C4-C6-C7 180°; C6-C7-C8-C9 -1°, 0.5
- 3: C1-O2-C3-C4 -75°; O2-C3-C4-O5 3°; C3-C4-C6-C7 179°; C6-C7-C8-C9 -1°, 2.2
- 4: C1-O2-C3-C4 67°; O2-C3-C4-O5 -135°; C3-C4-C6-C7 4°; C6-C7-C8-C9 0°, 3.7
- 5: C1-O2-C3-C4 68°; O2-C3-C4-O5 -140°; C3-C4-C6-C7 4°; C6-C7-C8-C9 125°, 6.1

COCC(=O)/C=C\CC#N

- 1: C1-O2-C3-C4 179°; O2-C3-C4-O5 177°; C3-C4-C6-C7 -176°; C6-C7-C8-C9 175°, 0.0
- 2: C1-O2-C3-C4 73°; O2-C3-C4-O5 -155°; C3-C4-C6-C7 -171°; C6-C7-C8-C9 161°, 1.1
- 3: C1-O2-C3-C4 -75°; O2-C3-C4-O5 1°; C3-C4-C6-C7 -171°; C6-C7-C8-C9 163°, 4.2
- 4: C1-O2-C3-C4 -75°; O2-C3-C4-O5 3°; C3-C4-C6-C7 167°; C6-C7-C8-C9 -162°, 4.4

C=C(CO/C=C\SC)[N+](=O)[O-]

- 1: C1-C2-C3-O4 -5°; C2-C3-O4-C5 -81°; C3-O4-C5-C6 149°; C5-C6-S7-C8 -164°; C1-C2-N9-O10 2°, 0.0
- 2: C1-C2-C3-O4 3°; C2-C3-O4-C5 82°; C3-O4-C5-C6 -150°; C5-C6-S7-C8 -54°; C1-C2-N9-O10 -3°, 2.8
- 3: C1-C2-C3-O4 1°; C2-C3-O4-C5 176°; C3-O4-C5-C6 164°; C5-C6-S7-C8 -170°; C1-C2-N9-O10 -1°, 4.2

CS[C@H](CO)COC(F)(F)F

- 1: C1-S2-C3-C4 -151°; S2-C3-C4-O5 67°; C3-C4-O5-H18 -54°; S2-C3-C6-O7 -176°; C3-C6-O7-C8 102°, 0.0
- 2: C1-S2-C3-C4 61°; S2-C3-C4-O5 56°; C3-C4-O5-H18 -45°; S2-C3-C6-O7 -172°; C3-C6-O7-C8 -179°, 0.1
- 3: C1-S2-C3-C4 55°; S2-C3-C4-O5 56°; C3-C4-O5-H18 -43°; S2-C3-C6-O7 70°; C3-C6-O7-C8 -180°, 1.6
- 4: C1-S2-C3-C4 -110°; S2-C3-C4-O5 57°; C3-C4-O5-H18 -61°; S2-C3-C6-O7 179°; C3-C6-O7-C8 -176°, 1.7
- 5: C1-S2-C3-C4 -76°; S2-C3-C4-O5 -61°; C3-C4-O5-H18 55°; S2-C3-C6-O7 -72°; C3-C6-O7-C8 173°, 2.3

CC(=O)N[C@H]1CN(C(C)(C)C)CCO1

- 1: C1-C2-N4-C5 176°; C2-N4-C5-C6 79°; C6-N7-C8-C9 -177°; N4 on C5 equatorial; C8 on N7 equatorial, 0.0
- 2: C1-C2-N4-C5 167°; C2-N4-C5-C6 142°; C6-N7-C8-C9 -170°; N4 on C5 equatorial; C8 on N7 equatorial, 0.3
- 3: C1-C2-N4-C5 -17°; C2-N4-C5-C6 165°; C6-N7-C8-C9 -175°; N4 on C5 equatorial; C8 on N7 equatorial, 2.1
- 4: C1-C2-N4-C5 12°; C2-N4-C5-C6 -72°; C6-N7-C8-C9 -172°; N4 on C5 equatorial; C8 on N7 equatorial, 16.6
- 5: C1-C2-N4-C5 178°; C2-N4-C5-C6 81°; C6-N7-C8-C9 69°; N4 on C5 equatorial; C8 on N7 axial, 18.8